Relaxed molecules: calculated positions (Å); atoms in no particular order

24
C8H13NO2
H -2.968 -0.986 1.998
H -1.402 -1.421 2.706
C 3.483 1.367 -0.817
O -1.965 -2.626 1.199
H -2.435 -2.570 0.362
H 3.811 0.887 0.105
H -2.480 -0.321 -2.426
H -1.176 0.618 1.403
H 4.213 2.114 -1.114
N 0.059 -0.818 0.577
C 1.067 -0.044 0.099
H -3.056 0.412 -0.184
C 2.146 2.054 -0.629
H 3.419 0.602 -1.590
H 0.179 -1.815 0.610
O 2.035 3.248 -0.867
C -2.115 -0.097 -0.368
C -1.807 -0.497 -1.600
C -1.264 -0.326 0.856
H -0.864 -0.981 -1.811
H 1.994 -0.582 -0.052
C -1.955 -1.332 1.775
C 1.000 1.280 -0.168
H 0.078 1.835 -0.062

Bonds of each atom but hydrogen, with their lengths:
C3: H6 1.090, H9 1.086, C13 1.515, H14 1.089
O4: H5 0.962, C22 1.416
N10: C11 1.358, H15 1.005, C19 1.439
C11: N10 1.358, H21 1.082, C23 1.352
C13: C3 1.515, O16 1.223, C23 1.458
O16: C13 1.223
C17: H12 1.086, C18 1.331, C19 1.508
C18: H7 1.080, C17 1.331, H20 1.081
C19: H8 1.095, N10 1.439, C17 1.508, C22 1.528
C22: H1 1.093, H2 1.087, O4 1.416, C19 1.528
C23: C11 1.352, C13 1.458, H24 1.081

Double bonds: C11=C23, C13=O16, C17=C18

SMILES: C=C[C@@H](CO)N/C=C/C(C)=O

Atoms in the order of the SMILES: C18, C17, C19, C22, O4, N10, C11, C23, C13, C3, O16


27
C10H11NO5
H -0.915 1.419 -0.391
C -0.722 -1.171 -1.350
O -3.132 -4.466 -1.585
C -1.645 -3.154 -0.410
H -2.124 -2.456 -2.373
H 1.059 5.358 0.470
C 1.848 4.670 0.168
H 0.486 -1.704 1.765
O 0.582 2.732 -0.202
O 1.834 0.062 0.952
O 1.901 2.754 1.616
C 0.008 -0.959 -0.179
N -2.524 -4.323 -0.534
O -2.597 -5.082 0.422
C -0.930 -2.973 0.762
C 1.474 3.294 0.622
H 1.371 0.436 -1.026
C -0.097 -1.865 0.872
H -0.271 1.527 1.266
C 0.879 0.272 -0.059
C -0.011 1.483 0.208
H 2.033 0.918 1.355
H 2.779 4.966 0.638
H -1.029 -3.690 1.561
H -0.630 -0.477 -2.175
H 1.929 4.705 -0.914
C -1.557 -2.271 -1.476

Bonds of each atom but hydrogen, with their lengths:
C2: C12 1.396, H25 1.082, C27 1.387
O3: N13 1.223
C4: N13 1.468, C15 1.385, C27 1.387
C7: H6 1.090, C16 1.496, H23 1.084, H26 1.086
O9: C16 1.338, C21 1.442
O10: C20 1.407, H22 0.967
O11: C16 1.209
C12: C2 1.396, C18 1.392, C20 1.513
N13: O3 1.223, C4 1.468, O14 1.223
O14: N13 1.223
C15: C4 1.385, C18 1.391, H24 1.078
C16: C7 1.496, O9 1.338, O11 1.209
C18: H8 1.079, C12 1.392, C15 1.391
C20: O10 1.407, C12 1.513, H17 1.097, C21 1.526
C21: H1 1.086, O9 1.442, H19 1.090, C20 1.526
C27: C2 1.387, C4 1.387, H5 1.077

Double bonds: O11=C16, N13=O14
Aromatic bonds: C2:C12, C2:C27, C4:C15, C4:C27, C12:C18, C15:C18

SMILES: CC(=O)OC[C@@H](O)c1ccc([N+](=O)[O-])cc1

Atoms in the order of the SMILES: C7, C16, O11, O9, C21, C20, O10, C12, C2, C27, C4, N13, O14, O3, C15, C18